Tautomers (computed, isolated molecules, 298.15 K, from a machine-learned potential, ±0.4 kcal/mol)

| tautomer A | tautomer B | ΔH (A to B) (kcal/mol) | ΔG (A to B) (kcal/mol) | B at equilibrium (%) |
| --- | --- | --- | --- | --- |
| Nc1ccnc(=O)[nH]1 | Nc1ccnc(O)n1 | -7.8 | -7.5 | >99 |
| Nc1cc[nH]c(=O)n1 | Nc1ccnc(O)n1 | -0.5 | -0.1 | 55 |
| N=c1cc[nH]c(O)n1 | Nc1ccnc(O)n1 | -16.4 | -16.2 | >99 |
| N=c1cc[nH]c(=O)[nH]1 | Nc1ccnc(O)n1 | -1.3 | -1.2 | 88 |
| N=c1cc[nH]c(S)n1 | Nc1ccnc(S)n1 | -18.4 | -17.8 | >99 |
| N=c1ccnc(S)[nH]1 | Nc1ccnc(S)n1 | -14.0 | -13.9 | >99 |
| Nc1ccnc(=S)[nH]1 | Nc1ccnc(S)n1 | -11.5 | -11.5 | >99 |
| N=c1cc[nH]c(=S)[nH]1 | Nc1ccnc(S)n1 | -4.7 | -5.0 | >99 |
| N=c1nccc(B(O)O)[nH]1 | Nc1nccc(B(O)O)n1 | -18.2 | -18.0 | >99 |
| N=c1nc(B(O)O)cc[nH]1 | Nc1nccc(B(O)O)n1 | -17.1 | -17.0 | >99 |
| N=c1nccc(CO)[nH]1 | Nc1nccc(CO)n1 | -19.0 | -18.9 | >99 |
| N=c1nc(CO)cc[nH]1 | Nc1nccc(CO)n1 | -15.6 | -15.8 | >99 |
| OC(O)=Cc1ccnc(-c2cccs2)n1 | O=C(O)Cc1ccnc(-c2cccs2)n1 | -7.8 | -8.3 | >99 |
| O=C(O)C=C1C=CNC(c2cccs2)=N1 | O=C(O)Cc1ccnc(-c2cccs2)n1 | -12.6 | -12.1 | >99 |
| O=C(O)C=C1C=CN=C(c2cccs2)N1 | O=C(O)Cc1ccnc(-c2cccs2)n1 | -2.0 | -2.4 | 98 |
| O=C(O)C=C1C=CNC=N1 | O=C(O)Cc1ccncn1 | -11.3 | -11.0 | >99 |
| OC(O)=Cc1ccncn1 | O=C(O)Cc1ccncn1 | -7.4 | -8.0 | >99 |
| O=C(O)C=C1C=CN=CN1 | O=C(O)Cc1ccncn1 | -1.7 | -2.2 | 98 |